Calculated conformers of O=C(O)[C@@H](O)/C=C\CCO (isolated molecules, atoms numbered as in the SMILES, hydrogens last, machine-learned potential, ±0.4 kJ/mol)

conformer: shape | relative energy (kJ/mol)
1: O1-C2-O3-H11 179°; O1-C2-C4-O5 -179°; C2-C4-O5-H13 167°; C2-C4-C6-C7 160°; C6-C7-C8-C9 102°; hydrogen bond O3-H···O5 1.86 Å; hydrogen bond O5-H···O10 1.85 Å | 0.0
2: O1-C2-O3-H11 -1°; O1-C2-C4-O5 -158°; C2-C4-O5-H13 -42°; C2-C4-C6-C7 112°; C6-C7-C8-C9 -91°; hydrogen bond O10-H···O1 2.04 Å | 7.6
3: O1-C2-O3-H11 -1°; O1-C2-C4-O5 -13°; C2-C4-O5-H13 10°; C2-C4-C6-C7 97°; C6-C7-C8-C9 -112°; hydrogen bond O5-H···O1 2.08 Å | 11.4
4: O1-C2-O3-H11 0°; O1-C2-C4-O5 -10°; C2-C4-O5-H13 8°; C2-C4-C6-C7 103°; C6-C7-C8-C9 -109°; hydrogen bond O5-H···O1 2.07 Å | 11.5
5: O1-C2-O3-H11 177°; O1-C2-C4-O5 125°; C2-C4-O5-H13 -70°; C2-C4-C6-C7 -117°; C6-C7-C8-C9 84°; hydrogen bond O3-H···O10 1.77 Å; hydrogen bond O10-H···O5 2.01 Å | 11.8